**Interaction energies, computed (gas phase, molecules kept rigid in the shapes that they have in contact, zero with the same shapes far apart, from a machine-learned potential, ±0.4 kJ/mol)**

chloroform, ClC(Cl)Cl and neopentane, CC(C)(C)C, Cl···C

distance (Å)  energy (kJ/mol)
3.55          -5
3.75          -11
3.95          -12
4.15          -11
4.35          -10
4.65          -7
4.95          -5
5.45          -3
5.95          -2
6.95          -1
7.95          0
9.95          0

O=C(S)CO and water, O, H···O

distance (Å)  energy (kJ/mol)
1.49          -13
1.69          -31
1.89          -35
2.09          -33
2.29          -29
2.59          -22
2.89          -16
3.39          -10
3.89          -6
4.89          -3
5.89          -1
7.89          0

OCCC=S and N-methylacetamide, CNC(C)=O, H···O

distance (Å)  energy (kJ/mol)
1.44          -26
1.64          -48
1.84          -53
2.04          -50
2.24          -45
2.54          -36
2.84          -28
3.34          -18
3.84          -12
4.84          -5
5.84          -2
7.84          -1

N/C=C/Br and hydrogen chloride, Cl, N···Cl

distance (Å)  energy (kJ/mol)
2.79          -10
2.99          -24
3.19          -27
3.39          -25
3.59          -22
3.89          -16
4.19          -12
4.69          -7
5.19          -4
6.19          -2
7.19          -1
9.19          0